Conformers (computed, isolated molecules, atoms numbered as in the SMILES, hydrogens last, ±0.4 kJ/mol)

CN(C)[C@@H]1C[N@@]1CC(=O)O:

| conformer | shape | relative energy (kJ/mol) |
| --- | --- | --- |
| 1 | C1-N2-C4-C5 -83°; C5-N6-C7-C8 173°; N6-C7-C8-O9 -164°; C7-C8-O10-H22 -3°; hydrogen bond O10-H···N6 1.94 Å | 0.00 |
| 2 | C1-N2-C4-C5 -90°; C5-N6-C7-C8 -104°; N6-C7-C8-O9 166°; C7-C8-O10-H22 3°; hydrogen bond O10-H···N6 1.95 Å | 1.03 |
| 3 | C1-N2-C4-C5 151°; C5-N6-C7-C8 176°; N6-C7-C8-O9 -165°; C7-C8-O10-H22 -3°; hydrogen bond O10-H···N6 1.94 Å | 1.71 |
| 4 | C1-N2-C4-C5 149°; C5-N6-C7-C8 155°; N6-C7-C8-O9 -16°; C7-C8-O10-H22 177° | 4.94 |

CC(C)c1cc(C(F)(F)F)[nH]n1:

| conformer | shape | relative energy (kJ/mol) |
| --- | --- | --- |
| 1 | C1-C2-C4-C5 62°; C5-C6-C7-F8 61° | 0.00 |
| 2 | C1-C2-C4-C5 -117°; C5-C6-C7-F8 179° | 1.16 |

CC(=O)N[C@@]12CC[C@@]1(NC(C)=O)[C@H](O)CCCN2:

| conformer | shape | relative energy (kJ/mol) |
| --- | --- | --- |
| 1 | C1-C2-N4-C5 178°; C2-N4-C5-C6 76°; C7-C8-N9-C10 58°; C8-N9-C10-C11 -168°; C8-C13-O14-H32 28°; hydrogen bond N9-H···N18 2.10 Å; hydrogen bond O14-H···O12 1.85 Å | 0.00 |
| 2 | C1-C2-N4-C5 -179°; C2-N4-C5-C6 75°; C7-C8-N9-C10 64°; C8-N9-C10-C11 -169°; C8-C13-O14-H32 -25°; hydrogen bond N9-H···N18 2.07 Å; hydrogen bond O14-H···O12 1.77 Å; hydrogen bond N18-H···O3 2.23 Å | 6.22 |
| 3 | C1-C2-N4-C5 -179°; C2-N4-C5-C6 76°; C7-C8-N9-C10 74°; C8-N9-C10-C11 -177°; C8-C13-O14-H32 -43°; hydrogen bond N9-H···N18 2.14 Å; hydrogen bond O14-H···O12 1.81 Å; hydrogen bond N18-H···O3 2.27 Å | 11.33 |
| 4 | C1-C2-N4-C5 2°; C2-N4-C5-C6 75°; C7-C8-N9-C10 59°; C8-N9-C10-C11 -173°; C8-C13-O14-H32 31°; hydrogen bond N9-H···N18 2.09 Å; hydrogen bond O14-H···O12 1.87 Å | 22.75 |

CC(=O)N[C@@]12CC[C@]1(NC(C)=O)[C@H](O)CCCN2:

| conformer | shape | relative energy (kJ/mol) |
| --- | --- | --- |
| 1 | C1-C2-N4-C5 -164°; C2-N4-C5-C6 -163°; C7-C8-N9-C10 -53°; C8-N9-C10-C11 179°; C8-C13-O14-H32 85°; hydrogen bond N9-H···O3 1.82 Å | 0.00 |
| 2 | C1-C2-N4-C5 172°; C2-N4-C5-C6 -38°; C7-C8-N9-C10 166°; C8-N9-C10-C11 -165°; C8-C13-O14-H32 56°; hydrogen bond N9-H···O3 2.15 Å | 5.73 |
| 3 | C1-C2-N4-C5 168°; C2-N4-C5-C6 -169°; C7-C8-N9-C10 41°; C8-N9-C10-C11 -171°; C8-C13-O14-H32 179°; hydrogen bond N4-H···O12 2.12 Å; hydrogen bond N18-H···O3 2.09 Å | 7.12 |
| 4 | C1-C2-N4-C5 166°; C2-N4-C5-C6 -36°; C7-C8-N9-C10 -50°; C8-N9-C10-C11 164°; C8-C13-O14-H32 81° | 9.26 |
| 5 | C1-C2-N4-C5 -170°; C2-N4-C5-C6 72°; C7-C8-N9-C10 36°; C8-N9-C10-C11 -163°; C8-C13-O14-H32 -177°; hydrogen bond N4-H···O12 1.78 Å; hydrogen bond N18-H···O3 2.15 Å | 10.79 |